Proton affinities of OB(O)C1=CC1c1ccc(Cl)cc1, computed (isolated molecules, 298.15 K, ±0.6 kcal/mol):

ion formed	atom	proton affinity (kcal/mol)
OB([OH2+])C1=CC1c1ccc(Cl)cc1	O	185.8